# Reaction thermochemistry (calculated, gas phase, 298.15 K, machine-learned potential, ±0.6 kcal/mol)

| reaction | ΔH (kcal/mol) |
| --- | --- |
| C#CCC(N)CC1CC1 + [H][H] (hydrogen) → C=CCC(N)CC1CC1 | -39.3 |
| C#CCC(N)CC1CC1 + ClCl (chlorine) → C#CCC(N)CC1CC1Cl + Cl (hydrogen chloride) | -29.2 |
| C#CCC(N)CC1CC1 + ClCl (chlorine) → C#CCC(N)CC1(Cl)CC1 + Cl (hydrogen chloride) | -30.9 |
| C#CCC(N)CC1CC1 + C (methane) → C#C (acetylene) + CCC(N)CC1CC1 | 8.4 |
| C#CCC(N)CC1CC1 + [H][H] (hydrogen) → C#CCC(N)CCCC | -35.2 |
| C#CCC(N)CC1CC1 + C (methane) → C#CCCN + CCC1CC1 (ethylcyclopropane) | 6.2 |
| C#CCC(N)CC1CC1 + [H][H] (hydrogen) → C#CCC(N)CC(C)C | -37.2 |
| C#CCC(N)F + [H][H] (hydrogen) → C=CCC(N)F | -40.9 |
| C#CCC(N)F + ClCl (chlorine) → C#CC(Cl)C(N)F + Cl (hydrogen chloride) | -24.3 |
| C#CCC(N)F + C (methane) → C#CCC (ethylacetylene) + NCF | 6.8 |
| C#CCC(N)F + C (methane) → C#C (acetylene) + CCC(N)F | 6.3 |
| C#CCC(N)F + ClCl (chlorine) → C#CCC(N)(F)Cl + Cl (hydrogen chloride) | -30.2 |
| C#CCCC(N)S(C)=O + ClCl (chlorine) → C#CCC(Cl)C(N)S(C)=O + Cl (hydrogen chloride) | -27.5 |
| C#CCCC(N)S(C)=O + C (methane) → C#CCC (ethylacetylene) + CC(N)S(C)=O | 3.6 |
| C#CCCC(N)S(C)=O + ClCl (chlorine) → C#CCCC(N)(Cl)S(C)=O + Cl (hydrogen chloride) | -29.6 |
| C#CCCC(N)S(C)=O + [H][H] (hydrogen) → C=CCCC(N)S(C)=O | -39.5 |
| C#CCCC(N)S(C)=O + C (methane) → C#C (acetylene) + CCCC(N)S(C)=O | 8.1 |
| C=C(C)CC(N)C(=O)O + C=CC=C (1,3-butadiene) → CC1(CC(N)C(=O)O)CC=CCC1 | -35.2 |
| C=C(C)CC(N)C(=O)O + Cl (hydrogen chloride) → CC(C)(Cl)CC(N)C(=O)O | -15.1 |
| C=C(C)CC(N)C(=O)O + ClCl (chlorine) → C=C(C)C(Cl)C(N)C(=O)O + Cl (hydrogen chloride) | -28.0 |
| C=C(C)CC(N)C(=O)O + O (water) → CC(C)(O)CC(N)C(=O)O | -12.9 |
| C=C(C)CC(N)C(=O)O + C (methane) → C=CCC(N)C(=O)O + CC (ethane) | 6.1 |
| C=C(C)CC(N)C(=O)O + BrBr (bromine) → CC(Br)(CBr)CC(N)C(=O)O | -27.2 |
| C=C(C)CC(N)C(=O)O + C (methane) → C=C(C)CC(C)N + O=CO (formic acid) | 9.1 |
| C=C(C)CC(N)C(=O)O + Br (hydrogen bromide) → CC(C)(Br)CC(N)C(=O)O | -17.1 |
| C=CC(C)N + C (methane) → C=CCN + CC (ethane) | 5.7 |
| C=CC(C)N + ClCl (chlorine) → C=CC(N)CCl + Cl (hydrogen chloride) | -29.2 |
| C=CC(C)N + Br (hydrogen bromide) → CC(N)C(C)Br | -20.2 |
| C=CC(C)N + C=CC=C (1,3-butadiene) → CC(N)C1CC=CCC1 | -38.9 |
| C=CC(C)N + O (water) → CC(N)CCO | -11.5 |
| C=CC(C)N + ClCl (chlorine) → C=CC(C)(N)Cl + Cl (hydrogen chloride) | -36.2 |
| C=CC(C)N + BrBr (bromine) → CC(N)C(Br)CBr | -30.0 |
| C=CC(C)N + Cl (hydrogen chloride) → CC(N)CCCl | -15.6 |
| C=CC(N)CCO + C=CC=C (1,3-butadiene) → NC(CCO)C1CC=CCC1 | -38.8 |
| C=CC(N)CCO + BrBr (bromine) → NC(CCO)C(Br)CBr | -28.5 |
| C=CC(N)CCO → C=CC(N)CC=O + [H][H] (hydrogen) | 18.1 |
| C=CC(N)CCO + Br (hydrogen bromide) → NC(CCO)CCBr | -15.6 |
| C=CC(N)CCO + Cl (hydrogen chloride) → NC(CCO)CCCl | -13.6 |
| C=CC(N)CCO + O (water) → CC(O)C(N)CCO | -12.3 |
| C=CC(N)CCO + ClCl (chlorine) → C=CC(N)C(Cl)CO + Cl (hydrogen chloride) | -28.5 |
| C=CC(N)CCO + C (methane) → C=CC(N)CC + CO (methanol) | 8.1 |
| C=CCC(N)C(F)F + ClCl (chlorine) → C=CCC(N)(Cl)C(F)F + Cl (hydrogen chloride) | -31.0 |
| C=CCC(N)C(F)F + O (water) → NC(CCCO)C(F)F | -7.6 |
| C=CCC(N)C(F)F + Br (hydrogen bromide) → NC(CCCBr)C(F)F | -16.0 |
| C=CCC(N)C(F)F + ClCl (chlorine) → C=CCC(N)C(F)(F)Cl + Cl (hydrogen chloride) | -29.8 |
| C=CCC(N)C(F)F + O (water) → CC(O)CC(N)C(F)F | -14.4 |
| C=CCC(N)C(F)F + Cl (hydrogen chloride) → CC(Cl)CC(N)C(F)F | -16.6 |
| C=CCC(N)C(F)F + BrBr (bromine) → NC(CC(Br)CBr)C(F)F | -28.4 |
| C=CCC(N)C(F)F + [H][H] (hydrogen) → CCCC(N)C(F)F | -29.3 |
| C=CCC(N)CBr + Cl (hydrogen chloride) → CC(Cl)CC(N)CBr | -17.4 |
| C=CCC(N)CBr + O (water) → NC(CBr)CCCO | -7.7 |
| C=CCC(N)CBr + ClCl (chlorine) → C=CCC(N)(Cl)CBr + Cl (hydrogen chloride) | -34.1 |
| C=CCC(N)CBr + C (methane) → C=CCC (1-butene) + NCCBr | 6.7 |
| C=CCC(N)CBr + ClCl (chlorine) → C=CCC(N)C(Cl)Br + Cl (hydrogen chloride) | -26.3 |
| C=CCC(N)CBr + C=CC=C (1,3-butadiene) → NC(CBr)CC1CC=CCC1 | -38.2 |
| C=CCC(N)CBr + Cl (hydrogen chloride) → C=CCC(N)CCl + Br (hydrogen bromide) | 2.2 |
| C=CCC(N)CBr → C=CCC(=C)N + Br (hydrogen bromide) | 11.5 |